# Computed acidities (isolated molecules, 298.15 K, machine-learned potential, ±0.02 eV)

## NC(C(=O)O)C(=O)OCF

ion formed: atom | deprotonation enthalpy (eV)
- N[C-](C(=O)O)C(=O)OCF: C | 14.339
- NC(C(=O)[O-])C(=O)OCF: O | 14.394

## CC(N)C(=O)O

- CC(N)C(=O)[O-]: O | 14.822
- C[C-](N)C(=O)O: C | 16.061

## O=C(CCl)OCc1ccccc1

- O=C([CH-]Cl)OCc1ccccc1: C | 15.512

## O=C(CC(O)OC(F)(F)F)CC1CO1

- O=C([CH-]C1CO1)CC(O)OC(F)(F)F: C | 14.624

## CC(=O)c1ccc(C(C)(C)C)nc1

- [CH2-]C(=O)c1ccc(C(C)(C)C)nc1: C | 15.527

## CS(=O)(=O)C1CN(C(N)=O)CCO1

- CS(=O)(=O)C1CN(C([NH-])=O)CCO1: N | 15.218
- CS(=O)(=O)[C-]1CN(C(N)=O)CCO1: C | 15.525
- [CH2-]S(=O)(=O)C1CN(C(N)=O)CCO1: C | 15.598

## Nc1cccc(NCCl)c1

- [NH-]c1cccc(NCCl)c1: N | 15.747